**Acidities (calculated, gas phase, 298.15 K, ±0.02 eV)**

**CCNCS(C)(=O)=O**

{"ion_formed": "[CH2-]S(=O)(=O)CNCC", "atom": "C", "deprotonation_enthalpy_ev": 15.797}
{"ion_formed": "CCN[CH-]S(C)(=O)=O", "atom": "C", "deprotonation_enthalpy_ev": 16.031}

**CCOCC(=O)O**

{"ion_formed": "CCOCC(=O)[O-]", "atom": "O", "deprotonation_enthalpy_ev": 14.784}
{"ion_formed": "CCO[CH-]C(=O)O", "atom": "C", "deprotonation_enthalpy_ev": 15.987}

**COC(=O)CC1CO1**

{"ion_formed": "COC(=O)[CH-]C1CO1", "atom": "C", "deprotonation_enthalpy_ev": 15.640}

**Oc1nn[nH]n1**

{"ion_formed": "Oc1nn[n-]n1", "atom": "N", "deprotonation_enthalpy_ev": 14.345}
{"ion_formed": "[O-]c1nn[nH]n1", "atom": "O", "deprotonation_enthalpy_ev": 14.708}

**C=CC(C#CC)OC(C)=O**

{"ion_formed": "C=CC(C#CC)OC([CH2-])=O", "atom": "C", "deprotonation_enthalpy_ev": 15.957}

**c1ccc(CC2CNCCO2)cc1**

{"ion_formed": "c1ccc(CC2C[N-]CCO2)cc1", "atom": "N", "deprotonation_enthalpy_ev": 16.660}

**CC(=O)CNC(=O)c1cccc(Cl)c1**

{"ion_formed": "CC(=O)C[N-]C(=O)c1cccc(Cl)c1", "atom": "N", "deprotonation_enthalpy_ev": 14.809}
{"ion_formed": "CC(=O)[CH-]NC(=O)c1cccc(Cl)c1", "atom": "C", "deprotonation_enthalpy_ev": 15.027}
{"ion_formed": "[CH2-]C(=O)CNC(=O)c1cccc(Cl)c1", "atom": "C", "deprotonation_enthalpy_ev": 15.216}

**CC(=CCC#N)c1ccc(C#N)cc1**

{"ion_formed": "CC(=C[CH-]C#N)c1ccc(C#N)cc1", "atom": "C", "deprotonation_enthalpy_ev": 14.409}

**CC(C)c1cc2ccc(N)cc2o1**

{"ion_formed": "CC(C)c1cc2ccc([NH-])cc2o1", "atom": "N", "deprotonation_enthalpy_ev": 15.828}

**COC(=O)C1CC(OC)CCC1=O**

{"ion_formed": "COC(=O)[C-]1CC(OC)CCC1=O", "atom": "C", "deprotonation_enthalpy_ev": 15.036}
{"ion_formed": "COC(=O)C1CC(OC)C[CH-]C1=O", "atom": "C", "deprotonation_enthalpy_ev": 15.635}